## Conformers, calculated (isolated molecules, atoms numbered as in the SMILES, hydrogens last, ±0.4 kJ/mol)

### c1cc(Cc2ccc3ccncc3n2)cc(SCc2nnn[nH]2)c1

conformer: shape, relative energy (kJ/mol)
- 1: C2-C3-C4-C5 -90°; C3-C4-C5-C6 164°; C15-C16-S17-C18 -67°; C16-S17-C18-C19 -48°; S17-C18-C19-N20 -89°; hydrogen bond N23-H···N14 2.10 Å, 0.0
- 2: C2-C3-C4-C5 -78°; C3-C4-C5-C6 124°; C15-C16-S17-C18 -58°; C16-S17-C18-C19 -51°; S17-C18-C19-N20 -88°; hydrogen bond N23-H···N14 2.06 Å, 0.3
- 3: C2-C3-C4-C5 -62°; C3-C4-C5-C6 -76°; C15-C16-S17-C18 -82°; C16-S17-C18-C19 65°; S17-C18-C19-N20 -121°, 8.0
- 4: C2-C3-C4-C5 -119°; C3-C4-C5-C6 -171°; C15-C16-S17-C18 -126°; C16-S17-C18-C19 67°; S17-C18-C19-N20 148°, 14.9
- 5: C2-C3-C4-C5 -120°; C3-C4-C5-C6 74°; C15-C16-S17-C18 169°; C16-S17-C18-C19 -62°; S17-C18-C19-N20 146°, 16.5

### CC(C)(C)c1cc(COCCl)c(C#N)o1

- 1: C1-C2-C5-C6 -121°; C6-C7-C8-O9 -57°; C7-C8-O9-C10 -62°; C8-O9-C10-Cl11 -67°, 0.0
- 2: C1-C2-C5-C6 -2°; C6-C7-C8-O9 -57°; C7-C8-O9-C10 179°; C8-O9-C10-Cl11 -72°, 0.7
- 3: C1-C2-C5-C6 -1°; C6-C7-C8-O9 52°; C7-C8-O9-C10 -177°; C8-O9-C10-Cl11 71°, 0.9
- 4: C1-C2-C5-C6 0°; C6-C7-C8-O9 -62°; C7-C8-O9-C10 -75°; C8-O9-C10-Cl11 86°, 3.8

### CP(C)c1nccc(S)n1

- 1: C1-P2-C4-N5 -142°; C7-C8-S9-H19 -180°, 0.0
- 2: C1-P2-C4-N5 -50°; C7-C8-S9-H19 180°, 10.1
- 3: C1-P2-C4-N5 131°; C7-C8-S9-H19 180°, 10.9

### CC[C@H](CC=O)c1ccncc1

- 1: C1-C2-C3-C4 -174°; C2-C3-C4-C5 73°; C3-C4-C5-O6 6°; C2-C3-C7-C8 61°, 0.0
- 2: C1-C2-C3-C4 -178°; C2-C3-C4-C5 163°; C3-C4-C5-O6 -10°; C2-C3-C7-C8 -129°, 0.3
- 3: C1-C2-C3-C4 -175°; C2-C3-C4-C5 67°; C3-C4-C5-O6 -122°; C2-C3-C7-C8 -117°, 3.8
- 4: C1-C2-C3-C4 -175°; C2-C3-C4-C5 176°; C3-C4-C5-O6 137°; C2-C3-C7-C8 -113°, 4.5
- 5: C1-C2-C3-C4 -62°; C2-C3-C4-C5 -179°; C3-C4-C5-O6 136°; C2-C3-C7-C8 -101°, 7.1

### CC(=O)N[C@H]1NC[C@H](OCP(C)C)C[C@H]1Cc1nnon1

- 1: C1-C2-N4-C5 -178°; C2-N4-C5-N6 68°; C7-C8-O9-C10 80°; C8-O9-C10-P11 -157°; O9-C10-P11-C12 -45°; N4 on C5 axial; O9 on C8 axial; C16 on C15 equatorial, 0.0
- 2: C1-C2-N4-C5 -169°; C2-N4-C5-N6 138°; C7-C8-O9-C10 83°; C8-O9-C10-P11 -171°; O9-C10-P11-C12 -171°; N4 on C5 axial; O9 on C8 axial; C16 on C15 equatorial, 5.2
- 3: C1-C2-N4-C5 -173°; C2-N4-C5-N6 158°; C7-C8-O9-C10 75°; C8-O9-C10-P11 175°; O9-C10-P11-C12 52°; N4 on C5 equatorial; O9 on C8 equatorial; C16 on C15 axial, 7.9
- 4: C1-C2-N4-C5 -174°; C2-N4-C5-N6 158°; C7-C8-O9-C10 155°; C8-O9-C10-P11 -78°; O9-C10-P11-C12 -175°; N4 on C5 equatorial; O9 on C8 equatorial; C16 on C15 axial, 11.0
- 5: C1-C2-N4-C5 -166°; C2-N4-C5-N6 141°; C7-C8-O9-C10 75°; C8-O9-C10-P11 173°; O9-C10-P11-C12 51°, 15.0

### CC(=O)N[C@H]1NC[C@H](OCP(C)C)C[C@@H]1Cc1nnon1

- 1: C1-C2-N4-C5 172°; C2-N4-C5-N6 -57°; C7-C8-O9-C10 72°; C8-O9-C10-P11 169°; O9-C10-P11-C12 50°; N4 on C5 equatorial; O9 on C8 equatorial; C16 on C15 equatorial; hydrogen bond N6-H···O3 2.25 Å, 0.0
- 2: C1-C2-N4-C5 178°; C2-N4-C5-N6 -57°; C7-C8-O9-C10 74°; C8-O9-C10-P11 176°; O9-C10-P11-C12 -73°; N4 on C5 equatorial; O9 on C8 equatorial; C16 on C15 equatorial; hydrogen bond N6-H···O3 2.17 Å, 0.4
- 3: C1-C2-N4-C5 -166°; C2-N4-C5-N6 138°; C7-C8-O9-C10 80°; C8-O9-C10-P11 -179°; O9-C10-P11-C12 53°; N4 on C5 equatorial; O9 on C8 equatorial; C16 on C15 equatorial, 1.4
- 4: C1-C2-N4-C5 -178°; C2-N4-C5-N6 73°; C7-C8-O9-C10 80°; C8-O9-C10-P11 79°; O9-C10-P11-C12 174°, 9.0
- 5: C1-C2-N4-C5 -178°; C2-N4-C5-N6 75°; C7-C8-O9-C10 87°; C8-O9-C10-P11 80°; O9-C10-P11-C12 172°, 9.4